# Electron affinities of radicals (calculated, gas phase, 298.15 K, ±0.6 kcal/mol)

radical	anion	electron affinity (kcal/mol)
C=CC([NH])NC(=O)c1ccccc1	C=CC([NH-])NC(=O)c1ccccc1	39.5
C=C[C](NC(=O)c1ccccc1)C(=O)O	C=C[C-](NC(=O)c1ccccc1)C(=O)O	50.0
C=CC([N]C(=O)c1ccccc1)C1CC1	C=CC([N-]C(=O)c1ccccc1)C1CC1	71.0
C=CC([N]C(=O)c1ccccc1)C(C)C	C=CC([N-]C(=O)c1ccccc1)C(C)C	71.0
C=CC(N)[N]C(=O)c1ccccc1	C=CC(N)[N-]C(=O)c1ccccc1	73.4
C=CC([N]C(=O)c1ccccc1)C(=O)O	C=CC([N-]C(=O)c1ccccc1)C(=O)O	90.7
C=CC(NC(=O)c1ccccc1)C([O])=O	C=CC(NC(=O)c1ccccc1)C(=O)[O-]	97.2